Bond dissociation enthalpy by substituent (calculated, gas phase, 298.15 K, ±0.03 eV):

| substituent | molecule | product | bond dissociation enthalpy (eV) |
| --- | --- | --- | --- |
| phenoxy | CC(C)(C)CC(C=O)Oc1ccccc1 | CC(C)(C)C[CH]Oc1ccccc1 + [CH]=O | 3.371 |
| chloro | CC(C)(C)CC(Cl)C=O | CC(C)(C)C[CH]Cl + [CH]=O | 3.369 |
| 2-hydroxyethyl | CC(C)(C)CC(C=O)CCO | CC(C)(C)C[CH]CCO + [CH]=O | 3.511 |
| H | CC(C)(C)CCC=O | [CH2]CC(C)(C)C + [CH]=O | 3.608 |
| ethynyl | C#CC(C=O)CC(C)(C)C | C#C[CH]CC(C)(C)C + [CH]=O | 2.978 |
| aminomethyl | CC(C)(C)CC(C=O)CN | CC(C)(C)C[CH]CN + [CH]=O | 3.561 |
| bromo | CC(C)(C)CC(Br)C=O | CC(C)(C)C[CH]Br + [CH]=O | 3.446 |

| substituent | molecule | product | bond dissociation enthalpy (eV) |
| --- | --- | --- | --- |
| H | CC#CCC(=O)CO | CC#CCC(=O)C[O] + [H] | 4.700 |
| fluoro | CC#CCC(=O)C(O)F | CC#CCC(=O)C([O])F + [H] | 4.515 |
| ethynyl | C#CC(O)C(=O)CC#CC | C#CC([O])C(=O)CC#CC + [H] | 4.715 |
| nitro | CC#CCC(=O)C(O)[N+](=O)[O-] | CC#CCC(=O)C([O])[N+](=O)[O-] + [H] | 4.649 |
| hydroxy | CC#CCC(=O)C(O)O | CC#CCC(=O)C([O])O + [H] | 4.482 |
| phenyl | CC#CCC(=O)C(O)c1ccccc1 | CC#CCC(=O)C([O])c1ccccc1 + [H] | 4.666 |
| 4-methylphenyl | CC#CCC(=O)C(O)c1ccc(C)cc1 | CC#CCC(=O)C([O])c1ccc(C)cc1 + [H] | 4.662 |

| substituent | molecule | product | bond dissociation enthalpy (eV) |
| --- | --- | --- | --- |
| isopropyl | CC(C)c1cccc(S(=O)(=O)NCC(=O)O)c1 | CC(C)c1cccc([S](=O)=O)c1 + [NH]CC(=O)O | 3.223 |
| hydroxymethyl | O=C(O)CNS(=O)(=O)c1cccc(CO)c1 | [NH]CC(=O)O + O=[S](=O)c1cccc(CO)c1 | 3.294 |
| trifluoromethyl | O=C(O)CNS(=O)(=O)c1cccc(C(F)(F)F)c1 | [NH]CC(=O)O + O=[S](=O)c1cccc(C(F)(F)F)c1 | 3.259 |
| vinyl | C=Cc1cccc(S(=O)(=O)NCC(=O)O)c1 | C=Cc1cccc([S](=O)=O)c1 + [NH]CC(=O)O | 3.218 |
| acetoxy | CC(=O)Oc1cccc(S(=O)(=O)NCC(=O)O)c1 | CC(=O)Oc1cccc([S](=O)=O)c1 + [NH]CC(=O)O | 3.355 |
| cyclopropyl | O=C(O)CNS(=O)(=O)c1cccc(C2CC2)c1 | [NH]CC(=O)O + O=[S](=O)c1cccc(C2CC2)c1 | 3.175 |
| bromo | O=C(O)CNS(=O)(=O)c1cccc(Br)c1 | [NH]CC(=O)O + O=[S](=O)c1cccc(Br)c1 | 3.246 |
| acetamido | CC(=O)Nc1cccc(S(=O)(=O)NCC(=O)O)c1 | CC(=O)Nc1cccc([S](=O)=O)c1 + [NH]CC(=O)O | 3.232 |